**Reaction enthalpies from bond strengths, computed (isolated molecules, 298.15 K, bond dissociation enthalpies in kcal/mol, ±0.5 kcal/mol)**

O=C=NCCC(=O)O + CCl -> CN=C=O + O=C(O)CCCl
Broken: N-C in O=C=NCCC(=O)O 91.9, C-Cl in CCl 83.6
Formed: N-C in CN=C=O 90.5, C-Cl in O=C(O)CCCl 84.0
ΔH = 175.5 - 174.5 = 1.0 kcal/mol

O=C=NCc1ccc(F)cc1 + CCl -> CN=C=O + Fc1ccc(CCl)cc1
Broken: N-C in O=C=NCc1ccc(F)cc1 78.5, C-Cl in CCl 83.6
Formed: N-C in CN=C=O 90.5, C-Cl in Fc1ccc(CCl)cc1 71.6
ΔH = 162.1 - 162.1 = 0.0 kcal/mol